## Bond dissociation enthalpies (computed, isolated molecules, 298.15 K, ±0.5 kcal/mol)

### C=CCC=CC=C=O

| bond | radicals formed | bond dissociation enthalpy (kcal/mol) |
| --- | --- | --- |
| C-H | C=C[CH]C=CC=C=O + hydrogen atom, [H] | 74.6 |
| C-C | vinyl radical, [CH]=C + [CH2]C=CC=C=O | 81.8 |
| C-C | allyl radical, [CH2]C=C + [CH]=CC=C=O | 87.2 |
| C-H | C=CCC=C[C]=C=O + hydrogen atom, [H] | 94.7 |
| C-H | C=CCC=[C]C=C=O + hydrogen atom, [H] | 106.0 |
| C-C | [CH]=CCC=C + [CH]=C=O | 107.2 |
| C-H | C=[C]CC=CC=C=O + hydrogen atom, [H] | 107.9 |
| C-H | C=CC[C]=CC=C=O + hydrogen atom, [H] | 109.6 |
| C-H | [CH]=CCC=CC=C=O + hydrogen atom, [H] | 111.2 |

### CC(=O)C=CC=C=O

| bond | radicals formed | bond dissociation enthalpy (kcal/mol) |
| --- | --- | --- |
| C-C | methyl radical, [CH3] + O=[C]C=CC=C=O | 84.4 |
| C-H | [CH2]C(=O)C=CC=C=O + hydrogen atom, [H] | 95.9 |
| C-H | CC(=O)C=C[C]=C=O + hydrogen atom, [H] | 99.1 |
| C-C | acetyl radical, C[C]=O + [CH]=CC=C=O | 99.4 |
| C-H | CC(=O)C=[C]C=C=O + hydrogen atom, [H] | 108.0 |
| C-C | [CH]=CC(C)=O + [CH]=C=O | 109.3 |
| C-H | CC(=O)[C]=CC=C=O + hydrogen atom, [H] | 111.7 |

### CC(=O)CC=CC=C=O

| bond | radicals formed | bond dissociation enthalpy (kcal/mol) |
| --- | --- | --- |
| C-C | acetyl radical, C[C]=O + [CH2]C=CC=C=O | 65.2 |
| C-H | CC(=O)[CH]C=CC=C=O + hydrogen atom, [H] | 76.5 |
| C-C | methyl radical, [CH3] + O=[C]CC=CC=C=O | 84.8 |
| C-H | CC(=O)CC=C[C]=C=O + hydrogen atom, [H] | 95.1 |
| C-H | [CH2]C(=O)CC=CC=C=O + hydrogen atom, [H] | 96.2 |
| C-C | [CH2]C(C)=O + [CH]=CC=C=O | 96.4 |
| C-H | CC(=O)CC=[C]C=C=O + hydrogen atom, [H] | 107.5 |
| C-C | [CH]=CCC(C)=O + [CH]=C=O | 107.6 |
| C-H | CC(=O)C[C]=CC=C=O + hydrogen atom, [H] | 110.0 |

### CC(=O)OC=CC=C=O

| bond | radicals formed | bond dissociation enthalpy (kcal/mol) |
| --- | --- | --- |
| C-O | acetyl radical, C[C]=O + [O]C=CC=C=O | 65.6 |
| C-H | CC(=O)OC=C[C]=C=O + hydrogen atom, [H] | 94.7 |
| C-C | methyl radical, [CH3] + O=[C]OC=CC=C=O | 95.9 |
| C-H | [CH2]C(=O)OC=CC=C=O + hydrogen atom, [H] | 98.1 |
| C-O | CC([O])=O + [CH]=CC=C=O | 101.9 |
| C-H | CC(=O)OC=[C]C=C=O + hydrogen atom, [H] | 108.8 |
| C-C | [CH]=COC(C)=O + [CH]=C=O | 110.3 |
| C-H | CC(=O)O[C]=CC=C=O + hydrogen atom, [H] | 116.4 |

### CC=CC=C=O

| bond | radicals formed | bond dissociation enthalpy (kcal/mol) |
| --- | --- | --- |
| C-H | [CH2]C=CC=C=O + hydrogen atom, [H] | 83.4 |
| C-H | CC=C[C]=C=O + hydrogen atom, [H] | 94.2 |
| C-C | methyl radical, [CH3] + [CH]=CC=C=O | 102.4 |
| C-H | CC=[C]C=C=O + hydrogen atom, [H] | 106.0 |
| C-C | [CH]=CC + [CH]=C=O | 107.0 |
| C-H | C[C]=CC=C=O + hydrogen atom, [H] | 109.2 |

### CN(C)C=CC=C=O

| bond | radicals formed | bond dissociation enthalpy (kcal/mol) |
| --- | --- | --- |
| C-N | methyl radical, [CH3] + C[N]C=CC=C=O | 59.8 |
| C-H | CN(C)C=C[C]=C=O + hydrogen atom, [H] | 85.7 |
| C-H | [CH2]N(C)C=CC=C=O + hydrogen atom, [H] | 90.6 |
| C-N | C[N]C + [CH]=CC=C=O | 95.1 |
| C-H | CN(C)C=[C]C=C=O + hydrogen atom, [H] | 104.5 |
| C-H | CN(C)[C]=CC=C=O + hydrogen atom, [H] | 105.0 |
| C-C | [CH]=CN(C)C + [CH]=C=O | 106.5 |